Computed tautomers (isolated molecules, 298.15 K, ±2 kJ/mol):

| tautomer A | tautomer B | ΔH (A to B) (kJ/mol) | ΔG (A to B) (kJ/mol) | B at equilibrium (%) |
| --- | --- | --- | --- | --- |
| O=C(C[SiH3])OO[N+](=O)[O-] | O=[N+]([O-])OOC(O)=C[SiH3] | 97.2 | 96.6 | <1 |
| O=C(Cc1ccco1)OO[N+](=O)[O-] | O=[N+]([O-])OOC(O)=Cc1ccco1 | 67.1 | 68.6 | <1 |
| O=C(Cc1cccs1)OO[N+](=O)[O-] | O=[N+]([O-])OOC(O)=Cc1cccs1 | 75.7 | 75.2 | <1 |
| O=C(Cc1ccncc1)OO[N+](=O)[O-] | O=[N+]([O-])OOC(O)=Cc1ccncc1 | 77.9 | 78.3 | <1 |
| O=C(Cc1ccncc1)OO[N+](=O)[O-] | O=C(C=C1C=CNC=C1)OO[N+](=O)[O-] | 32.8 | 33.3 | <1 |
| C#CCC(=O)OP(=O)(O)O | C#CC=C(O)OP(=O)(O)O | 69.3 | 68.6 | <1 |
| C=CCCC(=O)OP(=O)(O)O | C=CCC=C(O)OP(=O)(O)O | 95.7 | 92.5 | <1 |